Calculated positions (Å) and forces (kcal/mol/Å, ±0.2), one bond to hydrogen stretched or pressed. Atoms in the order of the SMILES, hydrogens last

molecule,bond,relaxed length (Å),length (Å),"force on H, away from its neighbour (kcal/mol/Å)",energy above the relaxed shape (kcal/mol)
F[C@H](Cc1ccccc1)Cc1ccc(Cl)cc1,C17–H31,1.080,1.405,-111.4,24.2
CC(C)[C@H]1CC[C@H](C=O)C1=O,C5–H21,1.088,1.414,-103.3,22.9
CSCSSCc1ccc(F)cc1,C12–H23,1.079,0.992,92.0,3.7
CC[C@H]1C=CCC[C@H]1C(N)=O,C2–H15,1.093,0.963,143.4,8.2
C=C[C@H](CCl)N/C=C\Cc1ccccc1,C15–H31,1.082,0.995,89.9,3.6
C=C(C)[C@H](C[S@](C)=O)OC(C)=O,C11–H25,1.084,1.409,-109.2,23.9

**F[C@H](Cc1ccccc1)Cc1ccc(Cl)cc1**

atom x y z Fx Fy Fz
F1 -0.803 -2.832 -1.014 -1.6 -0.3 1.4
C2 -0.630 -1.951 0.057 -0.5 -0.6 -0.5
C3 -1.562 -0.772 -0.166 0.0 -0.2 0.4
C4 -1.569 0.181 1.000 -0.3 -0.3 -0.6
C5 -2.015 -0.238 2.255 -0.2 -0.3 0.2
C6 -2.008 0.631 3.340 -0.1 -0.4 0.5
C7 -1.558 1.939 3.184 -0.1 -0.1 -0.1
C8 -1.123 2.369 1.937 0.2 0.6 0.1
C9 -1.128 1.494 0.855 0.4 0.1 -0.3
C10 0.846 -1.603 0.169 0.6 0.2 0.9
C11 1.388 -0.793 -0.977 -3.2 -9.2 0.2
C12 1.791 0.527 -0.785 0.8 1.1 -2.4
C13 2.276 1.297 -1.837 0.2 0.2 0.2
C14 2.358 0.732 -3.101 -0.4 0.5 1.3
Cl15 2.951 1.679 -4.425 -0.1 -0.6 0.5
C16 1.974 -0.584 -3.321 -2.1 -7.6 -2.8
C17 1.493 -1.339 -2.258 -25.5 -89.8 -16.1
H18 -0.930 -2.499 0.952 0.3 0.2 0.0
H19 -1.260 -0.253 -1.076 0.0 0.2 -0.4
H20 -2.562 -1.174 -0.333 0.2 0.2 0.1
H21 -2.381 -1.248 2.385 0.0 0.1 0.0
H22 -2.358 0.290 4.304 0.1 0.2 -0.3
H23 -1.556 2.615 4.026 0.1 0.2 0.1
H24 -0.781 3.386 1.804 -0.1 -0.3 0.0
H25 -0.787 1.834 -0.115 -0.1 -0.1 0.1
H26 1.393 -2.544 0.258 0.2 0.4 -0.4
H27 0.988 -1.058 1.104 -0.2 0.0 -0.1
H28 1.724 0.965 0.203 -0.2 -0.4 0.2
H29 2.588 2.320 -1.682 -0.1 -0.2 0.0
H30 2.052 -1.009 -4.311 0.2 0.5 0.2
H31 1.098 -2.669 -2.479 31.7 105.4 17.5

**CC(C)[C@H]1CC[C@H](C=O)C1=O**

atom x y z Fx Fy Fz
C1 -0.841 -2.012 -0.965 -0.1 -0.5 -0.3
C2 -0.451 -0.655 -1.542 -0.6 0.2 0.3
C3 -1.605 -0.052 -2.332 -0.8 -0.2 -0.7
C4 0.038 0.317 -0.470 -4.3 3.6 -3.1
C5 -0.898 0.668 0.688 -56.6 57.0 -22.2
C6 0.038 1.218 1.773 -4.4 5.4 -0.9
C7 1.275 0.335 1.682 -0.3 -1.2 -0.9
C8 2.587 0.979 2.052 0.0 1.4 0.6
O9 2.682 2.103 2.478 -0.1 -0.9 -0.3
C10 1.306 -0.150 0.228 0.0 -0.3 1.4
O11 2.198 -0.797 -0.263 -0.7 0.3 -0.1
H12 -1.078 -2.707 -1.770 0.2 0.4 0.4
H13 -1.726 -1.934 -0.333 -0.2 0.0 0.2
H14 -0.032 -2.447 -0.378 0.0 0.0 -0.2
H15 0.393 -0.812 -2.217 0.2 0.0 -0.1
H16 -1.327 0.903 -2.779 -0.1 -0.2 0.3
H17 -1.915 -0.723 -3.134 0.4 0.2 0.1
H18 -2.471 0.116 -1.689 0.5 0.0 -0.2
H19 0.326 1.256 -0.963 0.4 -0.3 0.1
H20 -1.398 -0.232 1.051 -5.3 4.7 -1.9
H21 -1.897 1.598 0.318 71.9 -68.8 27.7
H22 -0.409 1.217 2.764 -0.2 -0.1 -0.7
H23 0.323 2.246 1.545 0.2 -0.6 0.4
H24 1.179 -0.573 2.288 0.2 -0.3 0.1
H25 3.477 0.351 1.885 -0.1 -0.1 -0.1

**CSCSSCc1ccc(F)cc1**

atom x y z Fx Fy Fz
C1 1.272 -2.463 1.175 0.5 -0.8 0.7
S2 0.775 -1.816 2.782 0.1 0.0 -0.1
C3 0.207 -0.191 2.285 0.3 0.0 0.3
S4 1.654 0.884 2.004 -0.1 0.0 -0.2
S5 0.815 2.638 1.414 0.2 0.0 -0.1
C6 0.750 2.487 -0.408 0.2 -0.2 0.4
C7 -0.080 1.336 -0.880 -0.9 0.6 0.0
C8 0.525 0.197 -1.401 -0.1 -0.6 -0.1
C9 -0.235 -0.901 -1.800 0.0 -0.1 -0.2
C10 -1.608 -0.834 -1.665 2.8 0.7 0.3
F11 -2.350 -1.886 -2.042 -0.4 -0.2 -0.1
C12 -2.247 0.284 -1.154 88.3 -1.1 -7.2
C13 -1.472 1.367 -0.764 1.8 -1.2 -0.3
H14 2.045 -1.841 0.731 0.0 0.0 -0.1
H15 0.415 -2.527 0.511 -0.4 0.0 -0.4
H16 1.669 -3.461 1.350 -0.2 0.8 0.0
H17 -0.398 -0.249 1.382 -0.3 0.0 -0.3
H18 -0.383 0.215 3.103 0.0 0.0 -0.1
H19 1.769 2.416 -0.780 0.2 0.1 0.0
H20 0.330 3.442 -0.728 -0.1 0.2 -0.1
H21 1.602 0.160 -1.492 0.0 0.0 0.0
H22 0.222 -1.790 -2.208 0.1 0.1 0.0
H23 -3.236 0.293 -1.077 -91.7 1.4 7.4
H24 -1.953 2.243 -0.349 -0.3 0.3 0.1

**CC[C@H]1C=CCC[C@H]1C(N)=O**

atom x y z Fx Fy Fz
C1 -2.361 -1.688 -0.378 2.3 -1.3 -0.7
C2 -1.912 -0.434 0.360 107.0 -83.2 -15.9
C3 -0.816 0.341 -0.377 2.3 -2.7 -0.2
C4 -0.482 1.627 0.332 -0.7 0.2 0.2
C5 0.740 2.168 0.373 0.3 0.4 0.3
C6 1.937 1.546 -0.284 -0.1 0.0 -0.4
C7 1.549 0.411 -1.228 0.4 -0.5 0.7
C8 0.440 -0.496 -0.675 0.1 0.5 -0.7
C9 0.930 -1.356 0.482 0.1 0.0 0.6
N10 1.136 -0.738 1.677 -0.1 -0.3 -0.4
O11 1.162 -2.544 0.331 -0.1 0.5 0.0
H12 -2.683 -1.445 -1.392 0.1 0.0 0.1
H13 -1.559 -2.422 -0.444 -0.7 -0.2 -0.2
H14 -3.200 -2.157 0.133 -0.4 -0.3 0.3
H15 -2.662 0.157 0.482 -111.9 87.9 17.4
H16 -1.563 -0.701 1.360 1.8 -1.4 -0.5
H17 -1.231 0.611 -1.356 -0.2 0.1 -0.1
H18 -1.304 2.139 0.820 0.2 0.2 0.0
H19 0.890 3.098 0.909 -0.1 -0.2 -0.1
H20 2.626 1.187 0.485 -0.1 0.0 0.0
H21 2.481 2.312 -0.840 0.0 0.0 0.1
H22 1.174 0.840 -2.159 -0.3 0.3 -0.5
H23 2.424 -0.188 -1.481 0.0 0.0 0.0
H24 0.195 -1.228 -1.443 0.0 0.2 0.1
H25 1.375 -1.321 2.459 0.0 0.2 -0.2
H26 0.814 0.201 1.834 0.0 -0.4 0.1

**C=C[C@H](CCl)N/C=C\Cc1ccccc1**

atom x y z Fx Fy Fz
C1 -1.583 2.613 0.749 0.7 -0.4 -0.6
C2 -0.578 1.973 0.155 -0.9 0.9 0.8
C3 0.816 1.909 0.706 0.4 0.3 -0.1
C4 1.854 2.454 -0.266 -0.5 0.2 0.8
Cl5 1.569 4.172 -0.635 0.0 0.1 0.0
N6 1.223 0.537 1.011 0.1 0.2 -0.3
C7 0.618 -0.067 2.110 -0.4 -0.1 0.4
C8 0.321 -1.369 2.220 0.1 -0.3 0.1
C9 0.529 -2.376 1.116 -0.5 0.5 0.2
C10 -0.111 -1.982 -0.198 0.7 -0.1 -2.5
C11 0.630 -1.949 -1.379 0.3 -0.2 0.8
C12 0.045 -1.556 -2.581 -0.1 0.2 -0.1
C13 -1.296 -1.198 -2.616 -0.1 0.2 -1.1
C14 -2.048 -1.237 -1.445 0.3 -0.1 -0.8
C15 -1.460 -1.621 -0.248 47.2 0.2 -72.1
H16 -2.579 2.610 0.331 -0.1 -0.1 -0.1
H17 -1.429 3.167 1.666 0.1 0.0 0.2
H18 -0.748 1.420 -0.764 0.0 -0.3 -0.4
H19 0.868 2.486 1.632 0.0 -0.4 -0.4
H20 1.819 1.914 -1.210 0.0 -0.3 -0.5
H21 2.846 2.370 0.165 0.2 -0.1 0.0
H22 1.185 -0.047 0.184 0.1 0.1 0.3
H23 0.433 0.606 2.939 0.1 -0.1 -0.1
H24 -0.067 -1.714 3.167 0.1 0.1 -0.3
H25 0.118 -3.335 1.433 0.0 -0.2 0.1
H26 1.597 -2.543 0.947 0.1 0.0 -0.1
H27 1.677 -2.229 -1.356 -0.1 0.1 0.0
H28 0.638 -1.530 -3.485 0.0 -0.1 0.1
H29 -1.753 -0.891 -3.547 0.1 -0.1 0.1
H30 -3.094 -0.961 -1.465 0.5 -0.1 0.0
H31 -1.993 -1.623 0.592 -48.5 -0.1 75.7

**C=C(C)[C@H](C[S@](C)=O)OC(C)=O**

atom x y z Fx Fy Fz
C1 2.761 -0.862 0.431 -0.8 0.6 -0.9
C2 1.860 -0.352 -0.410 0.6 -0.7 1.2
C3 2.194 0.062 -1.810 -1.2 -0.2 -1.0
C4 0.434 -0.196 0.046 0.2 -1.6 0.6
C5 -0.526 -1.032 -0.784 0.0 0.6 -0.5
S6 -2.276 -0.927 -0.312 -0.8 -0.5 -0.5
C7 -2.155 -1.840 1.226 0.4 0.5 0.1
O8 -2.976 -1.810 -1.278 0.5 0.6 0.5
O9 0.079 1.197 -0.105 -0.5 3.2 -0.8
C10 -0.640 1.751 0.892 -4.3 0.8 8.4
C11 -0.944 3.185 0.590 -44.4 37.3 68.5
O12 -0.987 1.155 1.880 0.9 -1.4 -0.9
H13 3.789 -1.006 0.128 0.2 -0.2 0.1
H14 2.492 -1.149 1.439 0.0 0.1 0.2
H15 1.885 1.092 -1.991 0.0 0.1 0.1
H16 1.677 -0.563 -2.541 0.4 0.4 0.5
H17 3.262 -0.020 -1.990 0.7 0.0 0.0
H18 0.361 -0.455 1.100 0.0 0.4 -0.4
H19 -0.526 -0.698 -1.822 0.0 -0.2 0.4
H20 -0.253 -2.088 -0.755 0.1 -0.2 0.1
H21 -1.583 -1.259 1.946 -0.3 -0.4 -0.2
H22 -3.174 -1.968 1.581 0.0 0.0 0.0
H23 -1.705 -2.811 1.023 0.0 0.0 0.1
H24 -1.553 3.239 -0.311 -3.5 2.5 4.1
H25 -1.638 3.757 1.675 53.8 -44.5 -83.9
H26 -0.020 3.727 0.402 -2.0 3.0 4.5